## Conformers (computed, gas phase, atoms numbered as in the SMILES, hydrogens last, from a machine-learned potential, ±0.004 eV)

### COC(=O)c1ncccc1SC

conformer: shape | energy above the lowest (eV)
1: C1-O2-C3-O4 0°; O2-C3-C5-N6 -68°; C9-C10-S11-C12 -99° | 0.000
2: C1-O2-C3-O4 -2°; O2-C3-C5-N6 107°; C9-C10-S11-C12 -90° | 0.044
3: C1-O2-C3-O4 4°; O2-C3-C5-N6 52°; C9-C10-S11-C12 -143° | 0.073
4: C1-O2-C3-O4 176°; O2-C3-C5-N6 -77°; C9-C10-S11-C12 -101° | 0.214

### COC(=O)c1ncccc1[Si](C)(C)C

1: C1-O2-C3-O4 0°; O2-C3-C5-N6 0°; C9-C10-Si11-C12 0° | 0.000
2: C1-O2-C3-O4 0°; O2-C3-C5-N6 7°; C9-C10-Si11-C12 -4° | 0.003
3: C1-O2-C3-O4 -1°; O2-C3-C5-N6 -128°; C9-C10-Si11-C12 -19° | 0.103

### COCc1cccnc1-c1ccccc1

1: C1-O2-C3-C4 -175°; O2-C3-C4-C5 -87°; N8-C9-C10-C11 -41° | 0.000
2: C1-O2-C3-C4 -74°; O2-C3-C4-C5 -31°; N8-C9-C10-C11 42° | 0.023
3: C1-O2-C3-C4 -68°; O2-C3-C4-C5 95°; N8-C9-C10-C11 40° | 0.025
4: C1-O2-C3-C4 -179°; O2-C3-C4-C5 23°; N8-C9-C10-C11 -42° | 0.028

### COCc1cccnc1-c1cccs1

1: C1-O2-C3-C4 67°; O2-C3-C4-C5 -103°; N8-C9-C10-C11 158° | 0.000
2: C1-O2-C3-C4 -180°; O2-C3-C4-C5 -95°; N8-C9-C10-C11 153° | 0.008
3: C1-O2-C3-C4 -176°; O2-C3-C4-C5 -99°; N8-C9-C10-C11 -29° | 0.068
4: C1-O2-C3-C4 -179°; O2-C3-C4-C5 7°; N8-C9-C10-C11 -14° | 0.079
5: C1-O2-C3-C4 -72°; O2-C3-C4-C5 -47°; N8-C9-C10-C11 -80° | 0.165

### COCc1cccnc1C(=O)OC

1: C1-O2-C3-C4 -180°; O2-C3-C4-C5 0°; N8-C9-C10-O11 -179°; C9-C10-O12-C13 -180° | 0.000
2: C1-O2-C3-C4 -81°; O2-C3-C4-C5 -16°; N8-C9-C10-O11 -157°; C9-C10-O12-C13 -178° | 0.037
3: C1-O2-C3-C4 81°; O2-C3-C4-C5 14°; N8-C9-C10-O11 162°; C9-C10-O12-C13 178° | 0.038
4: C1-O2-C3-C4 -162°; O2-C3-C4-C5 -121°; N8-C9-C10-O11 -134°; C9-C10-O12-C13 -179° | 0.056
5: C1-O2-C3-C4 68°; O2-C3-C4-C5 -121°; N8-C9-C10-O11 -127°; C9-C10-O12-C13 -179° | 0.085

### COCc1cccnc1C1CCC1

1: C1-O2-C3-C4 66°; O2-C3-C4-C5 -118°; N8-C9-C10-C11 -39° | 0.000
2: C1-O2-C3-C4 -64°; O2-C3-C4-C5 120°; N8-C9-C10-C11 30° | 0.001
3: C1-O2-C3-C4 -174°; O2-C3-C4-C5 -113°; N8-C9-C10-C11 68° | 0.017
4: C1-O2-C3-C4 -180°; O2-C3-C4-C5 -4°; N8-C9-C10-C11 97° | 0.019
5: C1-O2-C3-C4 -76°; O2-C3-C4-C5 -22°; N8-C9-C10-C11 -115° | 0.037